**Calculated bond strengths of CSc1ccc(Cc2ccccc2)o1 (isolated molecules, 298.15 K, ±0.6 kcal/mol)**

bond	radicals formed	bond dissociation enthalpy (kcal/mol)
C-H	CSc1[c]cc(Cc2ccccc2)o1 + hydrogen atom, [H]	120.0
C-H	CSc1c[c]c(Cc2ccccc2)o1 + hydrogen atom, [H]	119.8
C-H	CSc1ccc(Cc2cc[c]cc2)o1 + hydrogen atom, [H]	112.9
C-H	CSc1ccc(Cc2[c]cccc2)o1 + hydrogen atom, [H]	112.9
C-H	CSc1ccc(Cc2c[c]ccc2)o1 + hydrogen atom, [H]	112.7
C-C	CSc1cc[c]o1 + benzyl radical, [CH2]c1ccccc1	99.6
C-H	[CH2]Sc1ccc(Cc2ccccc2)o1 + hydrogen atom, [H]	95.6
C-S	C[S] + [c]1ccc(Cc2ccccc2)o1	93.8
C-C	[CH2]c1ccc(SC)o1 + phenyl radical, [c]1ccccc1	86.9
C-H	CSc1ccc([CH]c2ccccc2)o1 + hydrogen atom, [H]	79.5
C-S	methyl radical, [CH3] + [S]c1ccc(Cc2ccccc2)o1	58.5